Enthalpies of homolysis, computed (isolated molecules, 298.15 K, from a machine-learned potential, ±0.5 kcal/mol)

NCC(=O)NCS:

bond: radicals formed; enthalpy of homolysis (kcal/mol)
C-S: [CH2]NC(=O)CN + [SH]; 68.6
C-C: [CH2]N + O=[C]NCS; 83.8
C-N: [NH2] + [CH2]C(=O)NCS; 84.1
C-H: N[CH]C(=O)NCS + [H]; 86.5
S-H: NCC(=O)NC[S] + [H]; 88.4
C-H: NCC(=O)N[CH]S + [H]; 91.8
C-N: [NH]C(=O)CN + [CH2]S; 92.1
C-N: NC[C]=O + [NH]CS; 97.7
N-H: [NH]CC(=O)NCS + [H]; 100.0
N-H: NCC(=O)[N]CS + [H]; 109.0

Cc1ccc(C2CCC2)cc1:

C-H: Cc1ccc([C]2CCC2)cc1 + [H]; 86.0
C-H: [CH2]c1ccc(C2CCC2)cc1 + [H]; 89.1
C-H: Cc1ccc(C2C[CH]C2)cc1 + [H]; 100.1
C-H: Cc1ccc(C2[CH]CC2)cc1 + [H]; 100.2
C-C: [CH3] + [c]1ccc(C2CCC2)cc1; 103.3
C-C: Cc1cc[c]cc1 + [CH]1CCC1; 103.9
C-H: Cc1[c]cc(C2CCC2)cc1 + [H]; 112.3
C-H: Cc1c[c]c(C2CCC2)cc1 + [H]; 112.4

Nc1ccc(C2C3C=CC32)cc1:

N-H: [NH]c1ccc(C2C3C=CC32)cc1 + [H]; 89.7
C-H: Nc1ccc([C]2C3C=CC23)cc1 + [H]; 96.5
C-N: [NH2] + [c]1ccc(C2C3C=CC32)cc1; 104.8
C-H: Nc1ccc(C2C3[C]=CC32)cc1 + [H]; 109.7
C-C: Nc1cc[c]cc1 + [CH]1C2C=CC12; 111.0
C-H: Nc1ccc(C2[C]3C=CC32)cc1 + [H]; 111.7
C-H: Nc1c[c]c(C2C3C=CC32)cc1 + [H]; 112.7
C-H: Nc1[c]cc(C2C3C=CC32)cc1 + [H]; 113.1

CC(C)(C)c1ccc2c(C#N)c[nH]c2c1:

C-C: [CH3] + C[C](C)c1ccc2c(C#N)c[nH]c2c1; 75.6
N-H: CC(C)(C)c1ccc2c(c1)[N]C=C2C#N + [H]; 92.4
C-C: C[C](C)C + N#Cc1c[nH]c2c[c]ccc12; 99.0
C-H: [CH2]C(C)(C)c1ccc2c(C#N)c[nH]c2c1 + [H]; 102.0
C-H: CC(C)(C)c1[c]cc2c(C#N)c[nH]c2c1 + [H]; 111.9
C-H: CC(C)(C)c1[c]c2[nH]cc(C#N)c2cc1 + [H]; 112.7
C-H: CC(C)(C)c1c[c]c2c(C#N)c[nH]c2c1 + [H]; 114.1
C-H: CC(C)(C)c1ccc2c(C#N)[c][nH]c2c1 + [H]; 120.6
C-C: CC(C)(C)c1ccc2[c]c[nH]c2c1 + [C]#N; 143.3

c1ccc(CN2CC2c2ccco2)cc1:

C-N: [CH2]c1ccccc1 + c1coc(C2C[N]2)c1; 68.1
C-H: [CH](c1ccccc1)N1CC1c1ccco1 + [H]; 83.5
C-H: c1ccc(CN2C[C]2c2ccco2)cc1 + [H]; 95.0
C-C: [c]1ccccc1 + [CH2]N1CC1c1ccco1; 98.9
C-H: [CH]1C(c2ccco2)N1Cc1ccccc1 + [H]; 103.7
C-H: [c]1cccc(CN2CC2c2ccco2)c1 + [H]; 112.4
C-H: [c]1ccccc1CN1CC1c1ccco1 + [H]; 112.6
C-H: [c]1ccc(CN2CC2c2ccco2)cc1 + [H]; 112.8
C-C: [CH]1CN1Cc1ccccc1 + [c]1ccco1; 118.2
C-H: [c]1coc(C2CN2Cc2ccccc2)c1 + [H]; 119.7
C-H: [c]1ccc(C2CN2Cc2ccccc2)o1 + [H]; 119.8
C-H: [c]1ccoc1C1CN1Cc1ccccc1 + [H]; 119.9

O=C(C=CCCl)CF:

C-Cl: [CH2]C=CC(=O)CF + [Cl]; 64.9
C-H: O=C(C=C[CH]Cl)CF + [H]; 80.0
C-C: O=[C]C=CCCl + [CH2]F; 82.8
C-H: O=C([CH]F)C=CCCl + [H]; 90.2
C-C: O=[C]CF + [CH]=CCCl; 97.4
C-C: [CH]=CC(=O)CF + [CH2]Cl; 100.1
C-F: [CH2]C(=O)C=CCCl + [F]; 103.2
C-H: O=C(C=[C]CCl)CF + [H]; 109.1
C-H: O=C([C]=CCCl)CF + [H]; 110.0

O=S(=O)(c1ccccn1)c1nnc2cccnc2n1:

C-S: O=[S](=O)c1ccccn1 + [c]1nnc2cccnc2n1; 72.4
C-S: O=[S](=O)c1nnc2cccnc2n1 + [c]1ccccn1; 77.0
C-H: O=S(=O)(c1ccccn1)c1nnc2cc[c]nc2n1 + [H]; 106.8
C-H: O=S(=O)(c1ccc[c]n1)c1nnc2cccnc2n1 + [H]; 108.8
C-H: O=S(=O)(c1c[c]ccn1)c1nnc2cccnc2n1 + [H]; 112.7
C-H: O=S(=O)(c1cc[c]cn1)c1nnc2cccnc2n1 + [H]; 113.9
C-H: O=S(=O)(c1ccccn1)c1nnc2c[c]cnc2n1 + [H]; 114.1
C-H: O=S(=O)(c1ccccn1)c1nnc2[c]ccnc2n1 + [H]; 114.8
C-H: O=S(=O)(c1[c]cccn1)c1nnc2cccnc2n1 + [H]; 116.0

CN(C)CC(CCN)C(N)=O:

C-C: [CH2]N(C)C + NCC[CH]C(N)=O; 77.8
C-N: [CH3] + C[N]CC(CCN)C(N)=O; 78.9
C-N: C[N]C + [CH2]C(CCN)C(N)=O; 81.0
C-C: [CH2]C(CN(C)C)C(N)=O + [CH2]N; 83.4
C-C: CN(C)C[CH]C(N)=O + [CH2]CN; 85.2
C-N: [CH2]CC(CN(C)C)C(N)=O + [NH2]; 86.6
C-C: CN(C)C[CH]CCN + N[C]=O; 88.8
C-H: CN(C)CC(C[CH]N)C(N)=O + [H]; 90.3
C-H: CN(C)C[C](CCN)C(N)=O + [H]; 91.1
C-H: CN(C)[CH]C(CCN)C(N)=O + [H]; 93.7
C-H: [CH2]N(C)CC(CCN)C(N)=O + [H]; 93.7
C-H: CN(C)CC([CH]CN)C(N)=O + [H]; 99.6
N-H: CN(C)CC(CC[NH])C(N)=O + [H]; 100.6
C-N: CN(C)CC([C]=O)CCN + [NH2]; 102.7
N-H: CN(C)CC(CCN)C([NH])=O + [H]; 113.5